Acidities (computed, isolated molecules, 298.15 K, ±2 kJ/mol)

CCc1cccc(C(=O)NCS)c1:

| ion formed | atom | deprotonation enthalpy (kJ/mol) |
| --- | --- | --- |
| CCc1cccc(C(=O)NC[S-])c1 | S | 1433.8 |
| CCc1cccc(C(=O)[N-]CS)c1 | N | 1445.1 |

CC(C)C(O)C=CC(=O)P(C)C:

| ion formed | atom | deprotonation enthalpy (kJ/mol) |
| --- | --- | --- |
| CC(C)C([O-])C=CC(=O)P(C)C | O | 1502.8 |

CS(=O)(=O)c1ccc(Br)o1:

| ion formed | atom | deprotonation enthalpy (kJ/mol) |
| --- | --- | --- |
| [CH2-]S(=O)(=O)c1ccc(Br)o1 | C | 1494.1 |

CC(C)CC(=O)NCCl:

| ion formed | atom | deprotonation enthalpy (kJ/mol) |
| --- | --- | --- |
| CC(C)CC(=O)[N-]CCl | N | 1452.8 |
| CC(C)[CH-]C(=O)NCCl | C | 1525.9 |

COC(=O)CNC(=O)c1cccc(CN)c1:

| ion formed | atom | deprotonation enthalpy (kJ/mol) |
| --- | --- | --- |
| COC(=O)C[N-]C(=O)c1cccc(CN)c1 | N | 1459.6 |
| COC(=O)[CH-]NC(=O)c1cccc(CN)c1 | C | 1488.2 |
| COC(=O)CNC(=O)c1cccc(C[NH-])c1 | N | 1608.0 |

NCC1CCC(CN)CC1:

| ion formed | atom | deprotonation enthalpy (kJ/mol) |
| --- | --- | --- |
| [NH-]CC1CCC(CN)CC1 | N | 1652.1 |

CS(=O)(=O)c1c[nH]c(F)c1:

| ion formed | atom | deprotonation enthalpy (kJ/mol) |
| --- | --- | --- |
| CS(=O)(=O)c1c[n-]c(F)c1 | N | 1371.3 |
| [CH2-]S(=O)(=O)c1c[nH]c(F)c1 | C | 1536.4 |

CON1CC(C(F)(F)F)CC1=O:

| ion formed | atom | deprotonation enthalpy (kJ/mol) |
| --- | --- | --- |
| CON1CC(C(F)(F)F)[CH-]C1=O | C | 1490.2 |